**Isomers, computed (isolated molecules, 298.15 K, from a machine-learned potential, ±0.2 kcal/mol)**

C13H22O:

| isomer | ΔH relative to the lowest isomer listed (kcal/mol) |
| --- | --- |
| C1C[C@@H]2CC[C@@H]3CC[C@H]3C[C@@H]2CCO1 | 0.6 |
| C1C[C@@H]2CC[C@H]3CC[C@@H]3C[C@@H]2CCO1 | 0.0 |
| C1C[C@@H]2CC[C@@H]3CC[C@@H]3C[C@H]2CCO1 | 0.1 |
| C1C[C@@H]2CC[C@@H]3CC[C@@H]3C[C@@H]2CCO1 | 0.1 |

C13H24FN:

| isomer | ΔH relative to the lowest isomer listed (kcal/mol) |
| --- | --- |
| CC(C)[C@@H]1CNCC[C@H]2CC[C@@H](F)[C@@]21C | 0.7 |
| CC(C)[C@@H]1CNCC[C@@H]2CC[C@@H](F)[C@@]21C | 1.8 |
| CC(C)[C@@H]1CNCC[C@@H]2CC[C@H](F)[C@]21C | 0.0 |
| CC(C)[C@@H]1CNCC[C@@H]2CC[C@H](F)[C@@]21C | 3.2 |

C5H7NO3:

| isomer | ΔH relative to the lowest isomer listed (kcal/mol) |
| --- | --- |
| C=CC[C@@H]1O[C@H]1[N+](=O)[O-] | 89.2 |
| O=[N+]([O-])[C@@H]1O[C@H]1C1CC1 | 94.5 |
| CC(=O)[C@@H]1O[C@H]1C(N)=O | 0.0 |
| C=CC/C(=N\O)C(=O)O | 23.5 |
| O=C(O)[C@@H]1N[C@H]1[C@@H]1CO1 | 25.2 |
| NC(=O)[C@@H]1O[C@H]1[C@H]1CO1 | 28.0 |